# Calculated geometry (gas phase, Å, at the energy minimum)

## C=C[C@H](Cl)CCCC, C7H13Cl

21
C=C[C@H](Cl)CCCC C7H13Cl
H 0.82 -0.94 -0.44
H 0.60 -0.03 -3.97
H 2.49 1.19 -1.88
H -1.53 -0.37 0.18
C -0.47 -0.85 1.98
H 2.41 0.27 -4.15
H -0.52 0.53 -1.95
C -1.71 -0.91 2.87
H 1.40 0.48 0.42
C 0.55 0.07 -0.13
C 0.37 0.87 -1.41
H -2.56 -1.31 2.32
H 0.38 -0.47 2.56
H -1.55 -1.54 3.74
Cl 0.04 2.60 -1.01
H -1.98 0.09 3.22
C 1.52 0.33 -3.54
C 1.56 0.82 -2.30
H -0.20 -1.87 1.67
H -0.95 1.03 1.07
C -0.68 0.02 0.76

Rotational constants (GHz): 2.824, 0.735, 0.615

## C=CC[C@H](Cl)CCC#N, C7H10ClN

19
C=CC[C@H](Cl)CCC#N C7H10ClN
C 0.82 0.69 -0.18
H -0.01 -3.22 1.88
H -1.33 0.78 -0.09
H 1.57 0.34 -0.88
C 0.06 -2.77 0.90
H -1.73 -1.33 -1.34
C -0.80 -1.83 0.51
H 2.03 2.39 0.40
C 0.07 2.72 1.02
C -0.56 0.34 -0.71
H 0.89 2.74 -0.90
H 0.01 -1.60 -1.46
H 0.96 0.16 0.76
C 1.02 2.19 0.04
H -1.58 -1.51 1.19
N -0.71 3.09 1.79
Cl -0.78 1.09 -2.34
H 0.85 -3.11 0.24
C -0.78 -1.17 -0.83

Rotational constants (GHz): 1.476, 0.934, 0.669